Bond strengths of OC1CCc2onnc21 (computed, gas phase, 298.15 K, some bonds left out, machine-learned potential, ±0.5 kcal/mol)

bond,radicals formed,bond dissociation enthalpy (kcal/mol)
C-H,OC1C[CH]c2onnc21 + hydrogen atom ([H]),88.2
C-H,O[C]1CCc2onnc21 + hydrogen atom ([H]),90.2
C-H,OC1[CH]Cc2onnc21 + hydrogen atom ([H]),99.5